Calculated tautomeric equilibria (gas phase, 298.15 K, machine-learned potential, ±0.6 kcal/mol)

tautomer A: tautomer B; ΔH (A to B) (kcal/mol); ΔG (A to B) (kcal/mol); B at equilibrium (%)
- CC(=O)OCOC(O)=C(O)C(C)=O: CC(=O)OCOC(=O)C(O)C(C)=O; -11.2; -12.1; >99
- C=C(O)OCOC(=O)C(=O)C(C)O: CC(=O)OCOC(=O)C(O)C(C)=O; -31.8; -32.5; >99
- C=C(O)C(O)C(=O)OCOC(C)=O: CC(=O)OCOC(=O)C(O)C(C)=O; -10.8; -11.4; >99
- C=C(O)OCOC(O)=C(O)C(C)=O: CC(=O)OCOC(=O)C(O)C(C)=O; -36.7; -37.5; >99
- N=C(O)c1cnc(-c2ccccc2)nc1: NC(=O)c1cnc(-c2ccccc2)nc1; -11.3; -11.7; >99
- OC(COC(F)(F)F)=NCc1cccs1: O=C(COC(F)(F)F)NCc1cccs1; -15.9; -16.1; >99
- OC(=COC(F)(F)F)NCc1cccs1: O=C(COC(F)(F)F)NCc1cccs1; -25.0; -25.2; >99